Bond dissociation enthalpies (computed, isolated molecules, 298.15 K, ±2 kJ/mol)

OCCNCBr:

bond	radicals formed	bond dissociation enthalpy (kJ/mol)
C-O	[OH] + [CH2]CNCBr	398
C-C	[CH2]O + [CH2]NCBr	343
C-N	[CH2]CO + [NH]CBr	373
C-N	[NH]CCO + [CH2]Br	365
C-Br	[CH2]NCCO + [Br]	284
O-H	[O]CCNCBr + [H]	443
C-H	O[CH]CNCBr + [H]	405
C-H	OC[CH]NCBr + [H]	387
N-H	OCC[N]CBr + [H]	416
C-H	OCCN[CH]Br + [H]	406

O=C1C=CC=CC1C(F)F:

bond	radicals formed	bond dissociation enthalpy (kJ/mol)
C-C	O=C1[CH]C=CC=C1 + F[CH]F	263
C-F	O=C1C=CC=CC1[CH]F + [F]	507
C-H	O=C1[C]=CC=CC1C(F)F + [H]	479
C-H	O=C1C=[C]C=CC1C(F)F + [H]	463
C-H	O=C1C=C[C]=CC1C(F)F + [H]	472
C-H	O=C1C=CC=[C]C1C(F)F + [H]	467
C-H	O=C1C=CC=C[C]1C(F)F + [H]	292
C-H	O=C1C=CC=CC1[C](F)F + [H]	434

C=CCCCCCCl:

bond	radicals formed	bond dissociation enthalpy (kJ/mol)
C-C	[CH]=C + [CH2]CCCCCl	420
C-C	[CH2]C=C + [CH2]CCCCl	311
C-C	[CH2]CC=C + [CH2]CCCl	375
C-C	[CH2]CCC=C + [CH2]CCl	373
C-C	[CH2]CCCC=C + [CH2]Cl	371
C-Cl	[CH2]CCCCC=C + [Cl]	356
C-H	[CH]=CCCCCCCl + [H]	466
C-H	C=[C]CCCCCCl + [H]	450
C-H	C=C[CH]CCCCCl + [H]	356
C-H	C=CC[CH]CCCCl + [H]	415
C-H	C=CCC[CH]CCCl + [H]	415
C-H	C=CCCC[CH]CCl + [H]	410
C-H	C=CCCCC[CH]Cl + [H]	408

CS(=O)(=O)CNS(C)(=O)=O:

bond	radicals formed	bond dissociation enthalpy (kJ/mol)
C-S	[CH3] + CS(=O)(=O)NC[S](=O)=O	305
C-S	C[S](=O)=O + [CH2]NS(C)(=O)=O	280
C-N	[CH2]S(C)(=O)=O + CS([NH])(=O)=O	380
N-S	CS(=O)(=O)C[NH] + C[S](=O)=O	316
C-S	CS(=O)(=O)CN[S](=O)=O + [CH3]	322
C-H	[CH2]S(=O)(=O)CNS(C)(=O)=O + [H]	438
C-H	CS(=O)(=O)[CH]NS(C)(=O)=O + [H]	395
N-H	CS(=O)(=O)C[N]S(C)(=O)=O + [H]	433
C-H	[CH2]S(=O)(=O)NCS(C)(=O)=O + [H]	436

c1cc2[nH]cnc2cn1:

bond	radicals formed	bond dissociation enthalpy (kJ/mol)
C-H	[c]1cc2[nH]cnc2cn1 + [H]	452
C-H	[c]1cncc2nc[nH]c12 + [H]	475
N-H	C1=Nc2cnccc2[N]1 + [H]	423
C-H	[c]1nc2cnccc2[nH]1 + [H]	485
C-H	[c]1nccc2[nH]cnc12 + [H]	450

NC(=O)N1CCC(C(=O)O)CC1:

bond	radicals formed	bond dissociation enthalpy (kJ/mol)
C-N	[NH2] + O=[C]N1CCC(C(=O)O)CC1	396
C-N	N[C]=O + O=C(O)C1CC[N]CC1	375
C-C	NC(=O)N1CC[CH]CC1 + O=[C]O	382
C-O	NC(=O)N1CCC([C]=O)CC1 + [OH]	457
N-H	[NH]C(=O)N1CCC(C(=O)O)CC1 + [H]	446
C-H	NC(=O)N1[CH]CC(C(=O)O)CC1 + [H]	385
C-H	NC(=O)N1C[CH]C(C(=O)O)CC1 + [H]	422
C-H	NC(=O)N1CC[C](C(=O)O)CC1 + [H]	378
O-H	NC(=O)N1CCC(C([O])=O)CC1 + [H]	456

CCC(O)C(N)=O:

bond	radicals formed	bond dissociation enthalpy (kJ/mol)
C-C	[CH3] + [CH2]C(O)C(N)=O	379
C-C	[CH2]C + NC(=O)[CH]O	318
C-O	CC[CH]C(N)=O + [OH]	384
C-C	CC[CH]O + N[C]=O	359
C-N	CCC(O)[C]=O + [NH2]	422
C-H	[CH2]CC(O)C(N)=O + [H]	423
C-H	C[CH]C(O)C(N)=O + [H]	416
C-H	CC[C](O)C(N)=O + [H]	351
O-H	CCC([O])C(N)=O + [H]	442
N-H	CCC(O)C([NH])=O + [H]	474

CCNc1cccc(C(N)=O)c1:

bond	radicals formed	bond dissociation enthalpy (kJ/mol)
C-C	[CH3] + [CH2]Nc1cccc(C(N)=O)c1	340
C-N	[CH2]C + [NH]c1cccc(C(N)=O)c1	309
C-N	CC[NH] + NC(=O)c1c[c]ccc1	424
C-C	CCNc1c[c]ccc1 + N[C]=O	422
C-N	CCNc1cccc([C]=O)c1 + [NH2]	410
C-H	[CH2]CNc1cccc(C(N)=O)c1 + [H]	427
C-H	C[CH]Nc1cccc(C(N)=O)c1 + [H]	380
N-H	CC[N]c1cccc(C(N)=O)c1 + [H]	373
C-H	CCNc1[c]ccc(C(N)=O)c1 + [H]	472
C-H	CCNc1c[c]cc(C(N)=O)c1 + [H]	471
C-H	CCNc1cc[c]c(C(N)=O)c1 + [H]	468
N-H	CCNc1cccc(C([NH])=O)c1 + [H]	462
C-H	CCNc1[c]c(C(N)=O)ccc1 + [H]	467